Effects of one substituent, computed (gas phase, 298.15 K, machine-learned potential, ±0.02 eV)

**Bond dissociation enthalpy**

substituent	molecule	product	bond dissociation enthalpy (eV)
methylsulfonyl	CSc1cccc(S(C)(=O)=O)c1	CSc1[c]ccc(S(C)(=O)=O)c1 + [H]	4.901
trifluoromethyl	CSc1cccc(C(F)(F)F)c1	CSc1[c]ccc(C(F)(F)F)c1 + [H]	4.929
cyclopropyl	CSc1cccc(C2CC2)c1	CSc1[c]ccc(C2CC2)c1 + [H]	4.840
isopropyl	CSc1cccc(C(C)C)c1	CSc1[c]ccc(C(C)C)c1 + [H]	4.875
methoxycarbonyl	COC(=O)c1cccc(SC)c1	COC(=O)c1cc[c]c(SC)c1 + [H]	4.917
dimethylamino	CSc1cccc(N(C)C)c1	CSc1[c]ccc(N(C)C)c1 + [H]	4.876
phenyl	CSc1cccc(-c2ccccc2)c1	CSc1[c]ccc(-c2ccccc2)c1 + [H]	4.880
carbamoyl	CSc1cccc(C(N)=O)c1	CSc1[c]ccc(C(N)=O)c1 + [H]	4.898
acetamido	CSc1cccc(NC(C)=O)c1	CSc1[c]ccc(NC(C)=O)c1 + [H]	4.946
hydroxy	CSc1cccc(O)c1	CSc1[c]ccc(O)c1 + [H]	4.916
amino	CSc1cccc(N)c1	CSc1[c]ccc(N)c1 + [H]	4.867
aminomethyl	CSc1cccc(CN)c1	CSc1[c]ccc(CN)c1 + [H]	4.874
methoxy	COc1cccc(SC)c1	COc1cc[c]c(SC)c1 + [H]	4.908
nitro	CSc1cccc([N+](=O)[O-])c1	CSc1[c]ccc([N+](=O)[O-])c1 + [H]	4.913
acetyl	CSc1cccc(C(C)=O)c1	CSc1[c]ccc(C(C)=O)c1 + [H]	4.895
acetoxy	CSc1cccc(OC(C)=O)c1	CSc1[c]ccc(OC(C)=O)c1 + [H]	4.895
methyl	CSc1cccc(C)c1	CSc1[c]ccc(C)c1 + [H]	4.836
bromo	CSc1cccc(Br)c1	CSc1[c]ccc(Br)c1 + [H]	4.902
chloro	CSc1cccc(Cl)c1	CSc1[c]ccc(Cl)c1 + [H]	4.904
tert-butyl	CSc1cccc(C(C)(C)C)c1	CSc1[c]ccc(C(C)(C)C)c1 + [H]	4.843
vinyl	C=Cc1cccc(SC)c1	C=Cc1cc[c]c(SC)c1 + [H]	4.877
mercapto	CSc1cccc(S)c1	CSc1[c]ccc(S)c1 + [H]	4.894
cyano	CSc1cccc(C#N)c1	CSc1[c]ccc(C#N)c1 + [H]	4.894
benzyl	CSc1cccc(Cc2ccccc2)c1	CSc1[c]ccc(Cc2ccccc2)c1 + [H]	4.892
fluoro	CSc1cccc(F)c1	CSc1[c]ccc(F)c1 + [H]	4.913
carboxy	CSc1cccc(C(=O)O)c1	CSc1[c]ccc(C(=O)O)c1 + [H]	4.918
ethynyl	C#Cc1cccc(SC)c1	C#Cc1cc[c]c(SC)c1 + [H]	4.885
formyl	CSc1cccc(C=O)c1	CSc1[c]ccc(C=O)c1 + [H]	4.896
methylthio	CSc1cccc(SC)c1	CSc1[c]ccc(SC)c1 + [H]	4.896
ethyl	CCc1cccc(SC)c1	CCc1cc[c]c(SC)c1 + [H]	4.875
H	CSc1ccccc1	CSc1[c]cccc1 + [H]	4.822
hydroxymethyl	CSc1cccc(CO)c1	CSc1[c]ccc(CO)c1 + [H]	4.883

substituent	molecule	product	bond dissociation enthalpy (eV)
phenyl	c1ccc(-n2cccc2)cc1	[c]1cccn1-c1ccccc1 + [H]	5.191
2-oxopropyl	CC(=O)Cn1cccc1	CC(=O)Cn1[c]ccc1 + [H]	5.193
trimethylsilyl	C[Si](C)(C)n1cccc1	C[Si](C)(C)n1[c]ccc1 + [H]	5.137
H	c1cc[nH]c1	[c]1ccc[nH]1 + [H]	5.193
difluoromethyl	FC(F)n1cccc1	FC(F)n1[c]ccc1 + [H]	5.234
propargyl	C#CCn1cccc1	C#CCn1[c]ccc1 + [H]	5.203
hydroxy	On1cccc1	On1[c]ccc1 + [H]	5.260
methoxy	COn1cccc1	COn1[c]ccc1 + [H]	5.254
isopropenyl	C=C(C)n1cccc1	C=C(C)n1[c]ccc1 + [H]	5.153
chloro	Cln1cccc1	Cln1[c]ccc1 + [H]	5.267
methoxymethyl	COCn1cccc1	COCn1[c]ccc1 + [H]	5.191
bromo	Brn1cccc1	Brn1[c]ccc1 + [H]	5.250
aminomethyl	NCn1cccc1	NCn1[c]ccc1 + [H]	5.184
methyl	Cn1cccc1	Cn1[c]ccc1 + [H]	5.188
dihydroxyboryl	OB(O)n1cccc1	OB(O)n1[c]ccc1 + [H]	5.118
acetoxy	CC(=O)On1cccc1	CC(=O)On1[c]ccc1 + [H]	5.269
carboxymethyl	O=C(O)Cn1cccc1	O=C(O)Cn1[c]ccc1 + [H]	5.200
carbamoyl	NC(=O)n1cccc1	NC(=O)n1[c]ccc1 + [H]	5.139
4-methylphenyl	Cc1ccc(-n2cccc2)cc1	Cc1ccc(-n2[c]ccc2)cc1 + [H]	5.194
cyanomethyl	N#CCn1cccc1	N#CCn1[c]ccc1 + [H]	5.215
methylsulfonyl	CS(=O)(=O)n1cccc1	CS(=O)(=O)n1[c]ccc1 + [H]	5.275
4-pyridyl	c1ccn(-c2ccncc2)c1	[c]1cccn1-c1ccncc1 + [H]	5.178
2-thienyl	c1csc(-n2cccc2)c1	[c]1cccn1-c1cccs1 + [H]	5.199
dimethylphosphino	CP(C)n1cccc1	CP(C)n1[c]ccc1 + [H]	5.156
nitro	O=[N+]([O-])n1cccc1	O=[N+]([O-])n1[c]ccc1 + [H]	5.307
fluoromethyl	FCn1cccc1	FCn1[c]ccc1 + [H]	5.214
acetamido	CC(=O)Nn1cccc1	CC(=O)Nn1[c]ccc1 + [H]	5.244
cyclobutyl	c1ccn(C2CCC2)c1	[c]1cccn1C1CCC1 + [H]	5.168
cyclopropyl	c1ccn(C2CC2)c1	[c]1cccn1C1CC1 + [H]	5.199
trifluoromethoxy	FC(F)(F)On1cccc1	FC(F)(F)On1[c]ccc1 + [H]	5.286
silyl	[SiH3]n1cccc1	[SiH3]n1[c]ccc1 + [H]	5.165
benzyl	c1ccc(Cn2cccc2)cc1	[c]1cccn1Cc1ccccc1 + [H]	5.201
trifluoromethyl	FC(F)(F)n1cccc1	FC(F)(F)n1[c]ccc1 + [H]	5.255
hydroxymethyl	OCn1cccc1	OCn1[c]ccc1 + [H]	5.189
cyano	N#Cn1cccc1	N#Cn1[c]ccc1 + [H]	5.285
2-furyl	c1coc(-n2cccc2)c1	[c]1cccn1-c1ccco1 + [H]	5.247
methoxycarbonyl	COC(=O)n1cccc1	COC(=O)n1[c]ccc1 + [H]	5.243
phenoxy	c1ccc(On2cccc2)cc1	[c]1cccn1Oc1ccccc1 + [H]	5.279
carboxy	O=C(O)n1cccc1	O=C(O)n1[c]ccc1 + [H]	5.252
4-nitrophenyl	O=[N+]([O-])c1ccc(-n2cccc2)cc1	O=[N+]([O-])c1ccc(-n2[c]ccc2)cc1 + [H]	5.185

**Proton affinity**

substituent	molecule	product	proton affinity (eV)
phosphono	C=Cc1cccnc1P(=O)(O)O	C=Cc1ccc[nH+]c1P(=O)(O)O	9.696
carbamoyl	C=Cc1cccnc1C(N)=O	C=Cc1ccc[nH+]c1C(N)=O	9.694
sulfooxy	C=Cc1cccnc1OS(=O)(=O)O	C=Cc1ccc[nH+]c1OS(=O)(=O)O	9.117
nitro	C=Cc1cccnc1[N+](=O)[O-]	C=Cc1ccc[nH+]c1[N+](=O)[O-]	9.182
cyano	C=Cc1cccnc1C#N	C=Cc1ccc[nH+]c1C#N	9.187
ethynyl	C#Cc1ncccc1C=C	C#Cc1[nH+]cccc1C=C	9.763
chloro	C=Cc1cccnc1Cl	C=Cc1ccc[nH+]c1Cl	9.472
acetyl	C=Cc1cccnc1C(C)=O	C=Cc1ccc[nH+]c1C(C)=O	9.719
vinyl	C=Cc1cccnc1C=C	C=Cc1ccc[nH+]c1C=C	9.884
dimethylamino	C=Cc1cccnc1N(C)C	C=Cc1ccc[nH+]c1N(C)C	10.040
aminomethyl	C=Cc1cccnc1CN	C=Cc1ccc[nH+]c1CN	10.251
methylsulfonyloxy	C=Cc1cccnc1OS(C)(=O)=O	C=Cc1ccc[nH+]c1OS(C)(=O)=O	9.526
hydroperoxy	C=Cc1cccnc1OO	C=Cc1ccc[nH+]c1OO	9.500
methylsulfinyl	C=Cc1cccnc1S(C)=O	C=Cc1ccc[nH+]c1S(C)=O	9.861
cyclopropyl	C=Cc1cccnc1C1CC1	C=Cc1ccc[nH+]c1C1CC1	9.946
acetoxy	C=Cc1cccnc1OC(C)=O	C=Cc1ccc[nH+]c1OC(C)=O	9.812
acetamido	C=Cc1cccnc1NC(C)=O	C=Cc1ccc[nH+]c1NC(C)=O	10.178
ethyl	C=Cc1cccnc1CC	C=Cc1ccc[nH+]c1CC	9.981
H	C=Cc1cccnc1	C=Cc1ccc[nH+]c1	9.727
methyl	C=Cc1cccnc1C	C=Cc1ccc[nH+]c1C	9.908